## Geometry, computed (gas phase, Å, at the energy minimum)

### C[P@](CC(=O)O)[C@](N)(COC1CC1)c1nnon1, C9H15N4O4P

Rotational constants (GHz): 0.623, 0.255, 0.214

33
C9H15N4O4P
C -1.04 -0.48 0.42
H -3.63 -1.20 0.06
C -2.59 -3.18 0.16
H 0.72 2.89 2.57
N 2.04 -2.76 -0.93
H -0.12 2.85 0.99
H -4.17 -3.16 -1.43
O -1.69 -1.04 -0.71
O 2.71 3.91 0.89
H 2.56 4.71 0.38
O 2.22 3.04 -1.11
C -2.81 -1.79 -0.35
N 1.25 -2.14 -0.18
H 3.37 1.67 1.56
C -3.13 -2.94 -1.23
P 1.14 0.79 1.46
C 0.23 0.20 -0.09
C 0.15 2.27 1.88
H -0.81 -1.27 1.14
H 0.66 1.67 -1.44
C 2.51 2.88 0.05
C 1.09 -0.87 -0.71
H -0.76 1.95 2.39
H -0.75 0.87 -1.72
H -1.68 0.27 0.89
H -2.45 -3.11 -2.05
N -0.15 1.25 -1.00
H -1.56 -3.50 0.23
H -3.26 -3.56 0.92
C 2.68 1.56 0.73
H 3.09 0.85 0.02
O 2.41 -1.92 -1.97
N 1.79 -0.72 -1.79

### O=C(O)[C@H]1CO[C@@H](F)C1, C5H7FO3

Rotational constants (GHz): 2.629, 1.409, 1.281

16
C5H7FO3
O -1.51 -0.96 -1.66
C 0.17 0.43 -0.62
H 1.78 0.92 0.75
H 0.50 0.05 2.68
F -0.49 -1.29 1.58
H 1.68 -0.82 0.39
H -1.92 0.94 -0.29
C -0.94 1.23 0.07
H 0.20 -2.37 -2.14
O -0.83 0.94 1.47
C -0.37 -0.78 -1.35
H -0.80 2.30 -0.06
C 1.11 0.08 0.54
O 0.62 -1.65 -1.66
C 0.11 -0.04 1.67
H 0.69 1.03 -1.38

### N[C@H]1CN[C@H]([C@H](O)S(N)(=O)=O)O1, C4H11N3O4S

Rotational constants (GHz): 1.636, 0.548, 0.484

23
C4H11N3O4S
C 0.68 -0.15 -0.30
H 0.17 -1.62 -2.52
N -1.99 -0.43 -2.30
O 1.31 2.77 0.27
H 2.40 0.25 0.88
O -0.74 0.06 -0.28
S 0.98 2.00 1.42
C -1.34 -0.94 -1.13
C -0.16 -1.86 -1.50
H 1.12 0.45 -1.10
H -0.88 1.69 2.56
O 1.62 2.20 2.69
N -0.62 2.13 1.69
N 0.90 -1.55 -0.55
C 1.32 0.28 1.01
H -2.09 -1.45 -0.52
H 0.74 -2.05 0.31
H -0.43 -2.91 -1.47
H -1.14 1.75 0.90
O 0.88 -0.56 2.05
H -1.34 0.09 -2.88
H -2.76 0.17 -2.06
H 1.37 -0.31 2.84